Calculated positions (Å), relaxed positions (Å), forces (meV/Å, ±9) and work on the way back, half of force times distance (meV), a distorted molecule. Atoms in the order of the SMILES, hydrogens last

CC(=O)C[C@H]1C[C@H]1/C=C\[SiH3]

Positions:
C1 -0.996 -2.678 0.494
C2 -1.160 -1.243 0.470
O3 -1.912 -0.616 -0.172
C4 -0.290 -0.596 1.730
C5 -0.241 0.826 1.552
C6 0.931 1.480 1.867
C7 0.853 1.442 0.335
C8 1.266 0.575 -0.624
C9 1.030 0.281 -1.745
Si10 -0.366 0.948 -3.047
H11 -1.930 -3.088 -0.181
H12 -0.131 -2.948 -0.220
H13 -0.882 -3.370 1.482
H14 -0.673 -0.802 2.471
H15 0.730 -1.169 1.619
H16 -1.165 1.527 1.582
H17 1.950 1.132 2.163
H18 0.997 2.618 2.214
H19 0.276 2.550 -0.130
H20 2.250 0.134 -0.163
H21 1.843 -0.380 -2.431
H22 -1.354 -0.076 -3.036
H23 0.049 1.428 -3.936
H24 -1.164 1.796 -2.045

Relaxed positions:
C1 -1.076 -2.692 0.410
C2 -1.200 -1.201 0.579
O3 -1.992 -0.546 -0.060
C4 -0.271 -0.561 1.594
C5 -0.185 0.927 1.436
C6 1.082 1.662 1.752
C7 0.664 1.490 0.315
C8 1.410 0.556 -0.560
C9 1.090 0.249 -1.827
Si10 -0.364 0.873 -2.804
H11 -1.924 -3.078 -0.146
H12 -0.158 -2.898 -0.142
H13 -0.993 -3.190 1.376
H14 -0.646 -0.829 2.587
H15 0.712 -1.030 1.511
H16 -1.111 1.456 1.608
H17 1.928 1.076 2.085
H18 1.011 2.646 2.190
H19 0.245 2.356 -0.176
H20 2.281 0.082 -0.114
H21 1.748 -0.455 -2.330
H22 -1.283 -0.242 -3.101
H23 0.127 1.410 -4.092
H24 -1.091 1.939 -2.094

Forces:
C1 -1241 -5237 -2740
C2 2174 431 5421
O3 -1339 1219 -1852
C4 6759 823 -15868
C5 -2017 2461 -1650
C6 6403 5536 138
C7 -6961 6438 2417
C8 7541 -505 11474
C9 -1759 -3769 -16677
Si10 -5904 -7073 18395
H11 2044 583 1874
H12 -891 408 1284
H13 -273 2353 -2181
H14 -7009 -4239 13359
H15 -1660 1494 455
H16 1386 -1960 29
H17 -1339 -972 442
H18 -787 -2473 -584
H19 1618 -3509 1365
H20 -1206 -91 -867
H21 -2076 1378 2271
H22 -488 -1132 -994
H23 6536 7511 -14489
H24 487 324 -1021

Work:
C1 201
C2 261
O3 -7
C4 1158
C5 164
C6 979
C7 788
C8 915
C9 691
Si10 2494
H11 42
H12 72
H13 343
H14 737
H15 94
H16 107
H17 25
H18 -33
H19 284
H20 -38
H21 162
H22 109
H23 1317
H24 66

Sum of the work: 10932 meV. Energy above the relaxed shape: 9978 meV